## Computed conformers (isolated molecules, atoms numbered as in the SMILES, hydrogens last, ±0.4 kJ/mol)

### C=C/C=C/S(C)(=O)=O

conformer: shape, ΔE (kJ/mol)
1: C1-C2-C3-C4 -180°; C3-C4-S5-C6 112°, 0.00
2: C1-C2-C3-C4 33°; C3-C4-S5-C6 -114°, 11.57
3: C1-C2-C3-C4 32°; C3-C4-S5-C6 112°, 12.46

### C=C/C=C\S(C)(=O)=O

1: C1-C2-C3-C4 -177°; C3-C4-S5-C6 89°, 0.00
2: C1-C2-C3-C4 -178°; C3-C4-S5-C6 86°, 0.05
3: C1-C2-C3-C4 -180°; C3-C4-S5-C6 -180°, 7.72
4: C1-C2-C3-C4 39°; C3-C4-S5-C6 55°, 17.51
5: C1-C2-C3-C4 39°; C3-C4-S5-C6 158°, 22.50